## Reaction energies (calculated, gas phase, 298.15 K, ±0.02 to 0.05 eV)

{"reaction": "NC(Cc1ccccc1)NC(=O)c1ccccc1 + O[N+](=O)[O-] -> NC(Cc1ccc([N+](=O)[O-])cc1)NC(=O)c1ccccc1 + O", "heat_of_reaction_ev": -1.309, "delta_g_ev": -1.244, "log10_k": 21.0}
{"reaction": "CCc1cccc(S(=O)(=O)NCC(=O)O)c1 + ClCl -> CCc1cc(S(=O)(=O)NCC(=O)O)ccc1Cl + Cl", "heat_of_reaction_ev": -1.280, "delta_g_ev": -1.235, "log10_k": 20.9}
{"reaction": "CS(=O)CN(C=O)CCC(=O)O + ClCl -> O=CN(CCC(=O)O)CS(=O)CCl + Cl", "heat_of_reaction_ev": -1.109, "delta_g_ev": -1.029, "log10_k": 17.4}
{"reaction": "COc1nnc(NN)s1 + ClCl -> NNc1nnc(OCCl)s1 + Cl", "heat_of_reaction_ev": -1.191, "delta_g_ev": -1.161, "log10_k": 19.6}
{"reaction": "COCC(=O)N(C)CCl + ClCl -> COCC(=O)N(CCl)CCl + Cl", "heat_of_reaction_ev": -1.232, "delta_g_ev": -1.183, "log10_k": 20.0}
{"reaction": "CC(=O)Oc1ccnc(F)n1 + ClCl -> CC(=O)Oc1nc(F)ncc1Cl + Cl", "heat_of_reaction_ev": -1.101, "delta_g_ev": -1.081, "log10_k": 18.3}
{"reaction": "CCOCN(C)c1c(C#N)nn(C#N)c1C(C)c1noc(F)c1O + C -> CC + CCOCN(C)c1c(C#N)nn(C#N)c1Cc1noc(F)c1O", "heat_of_reaction_ev": 0.249, "delta_g_ev": 0.187, "log10_k": -3.2}
{"reaction": "CC(=O)Nc1cccc(CO)c1 + C -> CC + O=CNc1cccc(CO)c1", "heat_of_reaction_ev": 0.373, "delta_g_ev": 0.369, "log10_k": -6.2}
{"reaction": "C1NCC2CCC2S1 + ClCl -> ClC1NCC2CCC2S1 + Cl", "heat_of_reaction_ev": -1.456, "delta_g_ev": -1.432, "log10_k": 24.2}
{"reaction": "C=C(C(N)=O)C1CC1 + Br -> NC(=O)C(CBr)C1CC1", "heat_of_reaction_ev": -0.656, "delta_g_ev": -0.211, "log10_k": 3.6}
{"reaction": "NC(=O)C1CCCSC1 + OO -> NC(=O)C1CCCS(=O)C1 + O", "heat_of_reaction_ev": -2.315, "delta_g_ev": -2.247, "log10_k": 38.0}
{"reaction": "COC(O)(O)Cc1ccc(C#N)cc1 + O[N+](=O)[O-] -> COC(O)(O)Cc1ccc(C#N)c([N+](=O)[O-])c1 + O", "heat_of_reaction_ev": -1.006, "delta_g_ev": -0.925, "log10_k": 15.6}